Enthalpies of homolysis, computed (gas phase, 298.15 K, some bonds left out, ±0.03 eV)

OCNCN1CCCC(NO)C2CCSCC21C#Cc1ncsn1

| bond | radicals formed | enthalpy of homolysis (eV) |
| --- | --- | --- |
| C-C | [C]#CC12CSCCC1C(NO)CCCN2CNCO + [c]1ncsn1 | 6.021 |
| C-C | OCNCN1CCCC(NO)C2CCSC[C]21 + [C]#Cc1ncsn1 | 5.055 |
| C-H | OCNCN1CCCC(NO)C2CCSCC21C#Cc1n[c]sn1 + [H] | 4.923 |
| O-H | [O]CNCN1CCCC(NO)C2CCSCC21C#Cc1ncsn1 + [H] | 4.725 |
| C-H | OCNCN1C[CH]CC(NO)C2CCSCC21C#Cc1ncsn1 + [H] | 4.278 |
| C-H | OCNCN1CC[CH]C(NO)C2CCSCC21C#Cc1ncsn1 + [H] | 4.277 |
| N-H | OC[N]CN1CCCC(NO)C2CCSCC21C#Cc1ncsn1 + [H] | 4.260 |
| C-H | OCNCN1CCCC(NO)C2[CH]CSCC21C#Cc1ncsn1 + [H] | 4.243 |
| C-H | O[CH]NCN1CCCC(NO)C2CCSCC21C#Cc1ncsn1 + [H] | 4.209 |
| C-O | [OH] + [CH2]NCN1CCCC(NO)C2CCSCC21C#Cc1ncsn1 | 4.198 |
| C-H | OCNCN1[CH]CCC(NO)C2CCSCC21C#Cc1ncsn1 + [H] | 4.077 |
| C-H | OCNCN1CCCC(NO)[C]2CCSCC21C#Cc1ncsn1 + [H] | 4.068 |
| C-H | OCN[CH]N1CCCC(NO)C2CCSCC21C#Cc1ncsn1 + [H] | 4.024 |
| C-H | OCNCN1CCCC(NO)C2C[CH]SCC21C#Cc1ncsn1 + [H] | 3.959 |
| C-H | OCNCN1CCC[C](NO)C2CCSCC21C#Cc1ncsn1 + [H] | 3.947 |
| C-H | OCNCN1CCCC(NO)C2CCS[CH]C21C#Cc1ncsn1 + [H] | 3.935 |
| C-N | [CH2]O + [NH]CN1CCCC(NO)C2CCSCC21C#Cc1ncsn1 | 3.823 |
| N-H | OCNCN1CCCC([N]O)C2CCSCC21C#Cc1ncsn1 + [H] | 3.547 |
| C-N | [NH]CO + [CH2]N1CCCC(NO)C2CCSCC21C#Cc1ncsn1 | 3.545 |
| O-H | [O]NC1CCCN(CNCO)C2(C#Cc3ncsn3)CSCCC12 + [H] | 3.225 |
| C-N | [CH2]NCO + ONC1CCC[N]C2(C#Cc3ncsn3)CSCCC12 | 3.185 |
| C-N | OCNCN1CCC[CH]C2CCSCC21C#Cc1ncsn1 + [NH]O | 2.919 |
| N-O | [NH]C1CCCN(CNCO)C2(C#Cc3ncsn3)CSCCC12 + [OH] | 2.567 |

C#Cc1nc(C=O)cc(CN)n1

| bond | radicals formed | enthalpy of homolysis (eV) |
| --- | --- | --- |
| C-H | [C]#Cc1nc(C=O)cc(CN)n1 + [H] | 5.809 |
| C-C | [C]#C + NCc1cc(C=O)n[c]n1 | 5.776 |
| C-H | C#Cc1nc(C=O)[c]c(CN)n1 + [H] | 5.051 |
| N-H | C#Cc1nc(C=O)cc(C[NH])n1 + [H] | 4.335 |
| C-H | C#Cc1nc([C]=O)cc(CN)n1 + [H] | 4.068 |
| C-C | C#Cc1n[c]cc(C=O)n1 + [CH2]N | 4.059 |
| C-C | C#Cc1n[c]cc(CN)n1 + [CH]=O | 3.985 |
| C-H | C#Cc1nc([CH]N)cc(C=O)n1 + [H] | 3.384 |
| C-N | C#Cc1nc([CH2])cc(C=O)n1 + [NH2] | 3.295 |

CSC(N)(Cl)c1ccc(C#CC2CCCSC2)nc1[N+](=O)[O-]

| bond | radicals formed | enthalpy of homolysis (eV) |
| --- | --- | --- |
| C-C | CSC(N)(Cl)c1cc[c]nc1[N+](=O)[O-] + [C]#CC1CCCSC1 | 5.734 |
| C-C | [C]#Cc1ccc(C(N)(Cl)SC)c([N+](=O)[O-])n1 + [CH]1CCCSC1 | 5.327 |
| C-H | CSC(N)(Cl)c1c[c]c(C#CC2CCCSC2)nc1[N+](=O)[O-] + [H] | 4.979 |
| C-H | CSC(N)(Cl)c1[c]cc(C#CC2CCCSC2)nc1[N+](=O)[O-] + [H] | 4.915 |
| C-H | CSC(N)(Cl)c1ccc(C#CC2[CH]CCSC2)nc1[N+](=O)[O-] + [H] | 4.320 |
| N-H | CSC([NH])(Cl)c1ccc(C#CC2CCCSC2)nc1[N+](=O)[O-] + [H] | 4.296 |
| C-H | CSC(N)(Cl)c1ccc(C#CC2C[CH]CSC2)nc1[N+](=O)[O-] + [H] | 4.143 |
| C-H | [CH2]SC(N)(Cl)c1ccc(C#CC2CCCSC2)nc1[N+](=O)[O-] + [H] | 4.136 |
| C-H | CSC(N)(Cl)c1ccc(C#CC2[CH]SCCC2)nc1[N+](=O)[O-] + [H] | 4.064 |
| C-H | CSC(N)(Cl)c1ccc(C#CC2CC[CH]SC2)nc1[N+](=O)[O-] + [H] | 3.920 |
| C-C | CS[C](N)Cl + O=[N+]([O-])c1[c]ccc(C#CC2CCCSC2)n1 | 3.882 |
| C-H | CSC(N)(Cl)c1ccc(C#C[C]2CCCSC2)nc1[N+](=O)[O-] + [H] | 3.491 |
| C-S | [CH3] + NC([S])(Cl)c1ccc(C#CC2CCCSC2)nc1[N+](=O)[O-] | 3.178 |
| C-N | CS[C](Cl)c1ccc(C#CC2CCCSC2)nc1[N+](=O)[O-] + [NH2] | 3.079 |
| C-Cl | CS[C](N)c1ccc(C#CC2CCCSC2)nc1[N+](=O)[O-] + [Cl] | 2.587 |
| C-S | C[S] + N[C](Cl)c1ccc(C#CC2CCCSC2)nc1[N+](=O)[O-] | 2.186 |

CC(C)(C)CC(C=O)CN

| bond | radicals formed | enthalpy of homolysis (eV) |
| --- | --- | --- |
| C-H | [CH2]C(C)(C)CC(C=O)CN + [H] | 4.422 |
| N-H | CC(C)(C)CC(C=O)C[NH] + [H] | 4.375 |
| C-H | CC(C)(C)[CH]C(C=O)CN + [H] | 4.227 |
| C-H | CC(C)(C)CC([CH]N)C=O + [H] | 3.987 |
| C-H | CC(C)(C)CC([C]=O)CN + [H] | 3.865 |
| C-H | CC(C)(C)C[C](C=O)CN + [H] | 3.793 |
| C-C | [CH3] + C[C](C)CC(C=O)CN | 3.759 |
| C-N | [CH2]C(C=O)CC(C)(C)C + [NH2] | 3.733 |
| C-C | C[C](C)C + [CH2]C(C=O)CN | 3.679 |
| C-C | CC(C)(C)C[CH]CN + [CH]=O | 3.561 |
| C-C | [CH2]C(C)(C)C + NC[CH]C=O | 3.454 |
| C-C | CC(C)(C)C[CH]C=O + [CH2]N | 3.076 |

COC1CCC(C(F)(F)F)CC1

| bond | radicals formed | enthalpy of homolysis (eV) |
| --- | --- | --- |
| C-F | COC1CCC([C](F)F)CC1 + [F] | 5.552 |
| C-C | COC1CC[CH]CC1 + F[C](F)F | 4.387 |
| C-H | COC1[CH]CC(C(F)(F)F)CC1 + [H] | 4.344 |
| C-H | COC1C[CH]C(C(F)(F)F)CC1 + [H] | 4.332 |
| C-H | COC1CC[C](C(F)(F)F)CC1 + [H] | 4.312 |
| C-H | [CH2]OC1CCC(C(F)(F)F)CC1 + [H] | 4.142 |
| C-H | CO[C]1CCC(C(F)(F)F)CC1 + [H] | 4.130 |
| C-O | C[O] + FC(F)(F)C1CC[CH]CC1 | 3.758 |
| C-O | [CH3] + [O]C1CCC(C(F)(F)F)CC1 | 3.644 |

COC(=O)c1cccc(C(=O)O)c1[N+](=O)[O-]

| bond | radicals formed | enthalpy of homolysis (eV) |
| --- | --- | --- |
| C-H | COC(=O)c1[c]ccc(C(=O)O)c1[N+](=O)[O-] + [H] | 5.003 |
| C-H | COC(=O)c1cc[c]c(C(=O)O)c1[N+](=O)[O-] + [H] | 4.971 |
| C-H | COC(=O)c1c[c]cc(C(=O)O)c1[N+](=O)[O-] + [H] | 4.949 |
| O-H | COC(=O)c1cccc(C([O])=O)c1[N+](=O)[O-] + [H] | 4.810 |
| C-O | COC(=O)c1cccc([C]=O)c1[N+](=O)[O-] + [OH] | 4.706 |
| C-C | CO[C]=O + O=C(O)c1ccc[c]c1[N+](=O)[O-] | 4.597 |
| C-C | COC(=O)c1ccc[c]c1[N+](=O)[O-] + O=[C]O | 4.505 |
| C-O | C[O] + O=[C]c1cccc(C(=O)O)c1[N+](=O)[O-] | 4.372 |
| C-H | [CH2]OC(=O)c1cccc(C(=O)O)c1[N+](=O)[O-] + [H] | 4.342 |
| C-O | [CH3] + [O]C(=O)c1cccc(C(=O)O)c1[N+](=O)[O-] | 3.919 |
| C-N | COC(=O)c1[c]c(C(=O)O)ccc1 + O=[N+][O-] | 2.746 |

COC(=O)c1csnn1

| bond | radicals formed | enthalpy of homolysis (eV) |
| --- | --- | --- |
| C-H | COC(=O)c1[c]snn1 + [H] | 5.211 |
| C-C | CO[C]=O + [c]1csnn1 | 4.714 |
| C-O | C[O] + O=[C]c1csnn1 | 4.377 |
| C-H | [CH2]OC(=O)c1csnn1 + [H] | 4.315 |
| C-O | [CH3] + [O]C(=O)c1csnn1 | 3.884 |

O=C1NC(=O)C(c2ccc(F)cc2)C1CCO

| bond | radicals formed | enthalpy of homolysis (eV) |
| --- | --- | --- |
| C-F | O=C1NC(=O)C(c2cc[c]cc2)C1CCO + [F] | 5.486 |
| N-H | O=C1[N]C(=O)C(c2ccc(F)cc2)C1CCO + [H] | 5.292 |
| C-H | O=C1NC(=O)C(c2c[c]c(F)cc2)C1CCO + [H] | 5.002 |
| C-H | O=C1NC(=O)C(c2[c]cc(F)cc2)C1CCO + [H] | 4.900 |
| O-H | [O]CCC1C(=O)NC(=O)C1c1ccc(F)cc1 + [H] | 4.604 |
| C-H | O=C1NC(=O)C(c2ccc(F)cc2)C1[CH]CO + [H] | 4.293 |
| C-C | O=C1[CH]C(CCO)C(=O)N1 + Fc1cc[c]cc1 | 4.225 |
| C-O | [CH2]CC1C(=O)NC(=O)C1c1ccc(F)cc1 + [OH] | 4.137 |
| C-H | O=C1NC(=O)C(c2ccc(F)cc2)C1C[CH]O + [H] | 4.027 |
| C-H | O=C1NC(=O)C(c2ccc(F)cc2)[C]1CCO + [H] | 3.899 |
| C-C | [CH2]C1C(=O)NC(=O)C1c1ccc(F)cc1 + [CH2]O | 3.851 |
| C-C | O=C1[CH]C(c2ccc(F)cc2)C(=O)N1 + [CH2]CO | 3.757 |
| C-H | O=C1NC(=O)C(CCO)[C]1c1ccc(F)cc1 + [H] | 3.530 |